Enthalpies of homolysis, calculated (isolated molecules, 298.15 K, some bonds left out, ±0.5 kcal/mol):

O=[N+]([O-])C1NCCC1Cl:

bond: radicals formed, enthalpy of homolysis (kcal/mol)
- C-N: O=[N+][O-] + ClC1[CH]NCC1, 51.2
- C-Cl: O=[N+]([O-])C1[CH]CCN1 + [Cl], 79.7
- C-H: O=[N+]([O-])[C]1NCCC1Cl + [H], 81.3
- C-H: O=[N+]([O-])C1N[CH]CC1Cl + [H], 92.9
- C-H: O=[N+]([O-])C1NCC[C]1Cl + [H], 94.9
- C-H: O=[N+]([O-])C1NC[CH]C1Cl + [H], 96.4
- N-H: O=[N+]([O-])C1[N]CCC1Cl + [H], 99.1

O=[N+]([O-])C1NCCCS1:

- C-N: O=[N+][O-] + [CH]1NCCCS1, 51.2
- C-H: O=[N+]([O-])C1N[CH]CCS1 + [H], 93.7
- C-H: O=[N+]([O-])C1NCC[CH]S1 + [H], 94.4
- N-H: O=[N+]([O-])C1[N]CCCS1 + [H], 98.1
- C-H: O=[N+]([O-])C1NC[CH]CS1 + [H], 100.4